Acidities (computed, gas phase, 298.15 K, ±0.02 eV)

**O=Cc1cccc2cc(Cl)[nH]c12**

ion formed: atom | deprotonation enthalpy (eV)
O=Cc1cccc2cc(Cl)[n-]c12: N | 14.554

**O=Cc1cccc2cc(F)[nH]c12**

O=Cc1cccc2cc(F)[n-]c12: N | 14.513